# Calculated reaction energies (isolated molecules, 298.15 K, ±0.7 kcal/mol)

reaction	reaction enthalpy (kcal/mol)
N#CN1CCOC(C=O)C1 + C#N ⇌ N#CC(O)C1CN(C#N)CCO1	-15.3
N#CN1CCOC(C=O)C1 + NO ⇌ N#CN1CCOC(C=NO)C1 + O	-14.1
O=C(O)CCCO ⇌ CCCO + O=C=O	-5.3
O=C(O)CCCO + ClCl ⇌ O=C(O)CCC(O)Cl + Cl	-35.4
O=Cc1ccc2cccc(O)c2c1 + O ⇌ Oc1cccc2ccc(C(O)O)cc12	-2.5
O=Cc1ccc2cccc(O)c2c1 + NO ⇌ ON=Cc1ccc2cccc(O)c2c1 + O	-12.4
COCNC(=O)NCCN + ClCl ⇌ COC(Cl)NC(=O)NCCN + Cl	-29.9
COCNC(=O)NCCN + ClCl ⇌ NCCNC(=O)NCOCCl + Cl	-32.1